Computed positions (bohr), a relaxed molecule. Atoms in no particular order

atom x y z
H1 -5.783 4.300 -0.761
H2 2.631 2.620 0.773
O3 4.247 -2.084 1.552
H4 -6.386 -3.171 -2.732
H5 -4.011 4.199 -3.536
C6 -2.162 2.580 -0.344
C7 2.040 -0.972 2.504
C8 2.212 1.856 2.643
H9 8.551 -2.462 -0.645
C10 -5.890 0.770 -2.689
H11 7.312 -2.928 -3.746
H12 -3.464 4.327 3.010
H13 3.759 2.352 3.910
H14 -1.466 -1.557 4.178
C15 6.991 -3.220 -1.746
C16 -4.497 3.103 -1.853
H17 0.300 -4.448 3.202
C18 -5.290 -1.590 -2.048
H19 -7.501 1.089 -3.915
H20 6.860 -5.232 -1.341
C21 4.573 -1.961 -0.991
O22 3.083 -0.981 -2.395
O23 0.029 2.987 3.661
H24 -0.669 1.515 -1.254
H25 -3.694 -1.993 -0.837
C26 0.183 -2.418 3.346
C27 -1.964 3.322 2.053

Bonds of each atom but hydrogen, with their lengths:
O3: C7 2.648, C21 2.567
C6: C16 2.829, H24 2.047, C27 2.517
C7: O3 2.648, C8 2.837, C26 2.500
C8: H2 2.063, C7 2.837, H13 2.060, O23 2.661
C10: C16 2.843, C18 2.518, H19 2.049
C15: H9 2.054, H11 2.047, H20 2.057, C21 2.829
C16: H1 2.069, H5 2.066, C6 2.829, C10 2.843
C18: H4 2.042, C10 2.518, H25 2.044
C21: O3 2.567, C15 2.829, O22 2.270
O22: C21 2.270
O23: C8 2.661, C27 2.583
C26: C7 2.500, H14 2.038, H17 2.038
C27: C6 2.517, H12 2.043, O23 2.583

Double bonds: C6=C27, C7=C26, C10=C18, C21=O22

C6=C27 E: C16 and O23 on opposite sides

SMILES: C=CC/C=C/OCC(=C)OC(C)=O

Atoms in the order of the SMILES: C18, C10, C16, C6, C27, O23, C8, C7, C26, O3, C21, C15, O22